Conformers, computed (isolated molecules, atoms numbered as in the SMILES, hydrogens last, ±0.1 kcal/mol):

COP(=O)(OC)O[C@@H]1CCC[C@H]1Cl

conformer: shape | ΔE (kcal/mol)
1: C1-O2-P3-O4 -43°; O2-P3-O5-C6 84°; O2-P3-O7-C8 -173°; P3-O7-C8-C9 -162° | 0.00
2: C1-O2-P3-O4 -38°; O2-P3-O5-C6 72°; O2-P3-O7-C8 55°; P3-O7-C8-C9 -146° | 0.67
3: C1-O2-P3-O4 175°; O2-P3-O5-C6 179°; O2-P3-O7-C8 -101°; P3-O7-C8-C9 -166° | 1.21
4: C1-O2-P3-O4 51°; O2-P3-O5-C6 54°; O2-P3-O7-C8 165°; P3-O7-C8-C9 -91° | 1.37
5: C1-O2-P3-O4 57°; O2-P3-O5-C6 52°; O2-P3-O7-C8 150°; P3-O7-C8-C9 50° | 1.62

OB(O)OB(O)C[C@@H](O)c1nnn[nH]1

1: H15-O1-B2-O3 180°; O1-B2-O3-H16 0°; O1-B2-O4-B5 -180°; B2-O4-B5-O6 -179°; O4-B5-O6-H17 -1°; hydrogen bond O9-H···O6 2.07 Å | 0.00
2: H15-O1-B2-O3 0°; O1-B2-O3-H16 0°; O1-B2-O4-B5 -1°; B2-O4-B5-O6 0°; O4-B5-O6-H17 1°; hydrogen bond O6-H···O1 1.92 Å; hydrogen bond O9-H···N11 2.10 Å; hydrogen bond N14-H···O6 2.01 Å | 2.77
3: H15-O1-B2-O3 5°; O1-B2-O3-H16 -12°; O1-B2-O4-B5 33°; B2-O4-B5-O6 172°; O4-B5-O6-H17 -2° | 4.33
4: H15-O1-B2-O3 2°; O1-B2-O3-H16 5°; O1-B2-O4-B5 -156°; B2-O4-B5-O6 53°; O4-B5-O6-H17 -179°; hydrogen bond N14-H···O3 1.92 Å | 7.31
5: H15-O1-B2-O3 -179°; O1-B2-O3-H16 175°; O1-B2-O4-B5 134°; B2-O4-B5-O6 168°; O4-B5-O6-H17 176°; hydrogen bond O6-H···O9 1.97 Å | 7.45

O=[N+]([O-])C[C@@H](O)CBr

1: O1-N2-C4-C5 38°; N2-C4-C5-O6 -70°; C4-C5-O6-H12 53°; C4-C5-C7-Br8 61°; hydrogen bond O6-H···O1 2.04 Å | 0.00
2: O1-N2-C4-C5 170°; N2-C4-C5-O6 68°; C4-C5-O6-H12 -66°; C4-C5-C7-Br8 67°; hydrogen bond O6-H···O3 2.11 Å | 0.05
3: O1-N2-C4-C5 106°; N2-C4-C5-O6 171°; C4-C5-O6-H12 81°; C4-C5-C7-Br8 -67° | 0.93
4: O1-N2-C4-C5 60°; N2-C4-C5-O6 59°; C4-C5-O6-H12 71°; C4-C5-C7-Br8 -64° | 1.26
5: O1-N2-C4-C5 -69°; N2-C4-C5-O6 -59°; C4-C5-O6-H12 177°; C4-C5-C7-Br8 175° | 1.72

O=C(N[C@@H]1C[C@H]1NCc1cc[nH]c1)c1ncc[nH]1

1: O1-C2-N3-C4 -4°; C2-N3-C4-C5 148°; C5-C6-N7-C8 157°; C6-N7-C8-C9 63°; N7-C8-C9-C10 76° | 0.00
2: O1-C2-N3-C4 -3°; C2-N3-C4-C5 146°; C5-C6-N7-C8 158°; C6-N7-C8-C9 65°; N7-C8-C9-C10 -90° | 0.94
3: O1-C2-N3-C4 -2°; C2-N3-C4-C5 137°; C5-C6-N7-C8 -86°; C6-N7-C8-C9 -59°; N7-C8-C9-C10 -70° | 2.01
4: O1-C2-N3-C4 -2°; C2-N3-C4-C5 157°; C5-C6-N7-C8 146°; C6-N7-C8-C9 68°; N7-C8-C9-C10 65° | 2.59
5: O1-C2-N3-C4 3°; C2-N3-C4-C5 -66°; C5-C6-N7-C8 -85°; C6-N7-C8-C9 -176°; N7-C8-C9-C10 -58° | 3.28

CP(C)N1CC[C@@]2(C(=O)OC(N)=O)CCC[C@@H](NN)[C@H]2C1

1: C1-P2-N4-C5 38°; C6-C7-C8-O9 106°; C7-C8-O10-C11 177°; C8-O10-C11-N12 14°; O10-C11-N12-H32 -176°; P2 on N4 axial; C8 on C7 equatorial; C14 on C7 axial; C17 on C20 equatorial; C6 on C7 equatorial; C8 on C7 axial; N18 on C17 equatorial; C21 on C20 axial; hydrogen bond N12-H···O9 1.89 Å | 0.00
2: C1-P2-N4-C5 -143°; C6-C7-C8-O9 -100°; C7-C8-O10-C11 159°; C8-O10-C11-N12 132°; O10-C11-N12-H32 -16°; P2 on N4 axial; C8 on C7 equatorial; C14 on C7 axial; C17 on C20 equatorial; C6 on C7 equatorial; C8 on C7 axial; N18 on C17 equatorial; C21 on C20 axial | 0.98
3: C1-P2-N4-C5 40°; C6-C7-C8-O9 -101°; C7-C8-O10-C11 161°; C8-O10-C11-N12 132°; O10-C11-N12-H32 179°; P2 on N4 axial; C8 on C7 equatorial; C14 on C7 axial; C17 on C20 equatorial; C6 on C7 equatorial; C8 on C7 axial; N18 on C17 equatorial; C21 on C20 axial | 2.42
4: C1-P2-N4-C5 -145°; C6-C7-C8-O9 102°; C7-C8-O10-C11 -152°; C8-O10-C11-N12 -139°; O10-C11-N12-H32 -175°; P2 on N4 axial; C8 on C7 equatorial; C14 on C7 axial; C17 on C20 equatorial; C6 on C7 equatorial; C8 on C7 axial; N18 on C17 equatorial; C21 on C20 axial | 3.02
5: C1-P2-N4-C5 171°; C6-C7-C8-O9 -107°; C7-C8-O10-C11 158°; C8-O10-C11-N12 133°; O10-C11-N12-H32 -15°; P2 on N4 equatorial; C8 on C7 equatorial; C14 on C7 axial; C17 on C20 equatorial; C6 on C7 equatorial; C8 on C7 axial; N18 on C17 equatorial; C21 on C20 axial | 4.03

COCCC(=O)NCC1CCC1

1: C1-O2-C3-C4 -176°; O2-C3-C4-C5 68°; C3-C4-C5-O6 96°; C4-C5-N7-C8 168°; C5-N7-C8-C9 -94° | 0.00
2: C1-O2-C3-C4 -175°; O2-C3-C4-C5 72°; C3-C4-C5-O6 123°; C4-C5-N7-C8 172°; C5-N7-C8-C9 -84°; hydrogen bond N7-H···O2 2.07 Å | 0.14
3: C1-O2-C3-C4 -178°; O2-C3-C4-C5 72°; C3-C4-C5-O6 139°; C4-C5-N7-C8 -179°; C5-N7-C8-C9 96°; hydrogen bond N7-H···O2 2.02 Å | 0.26
4: C1-O2-C3-C4 -179°; O2-C3-C4-C5 72°; C3-C4-C5-O6 142°; C4-C5-N7-C8 -177°; C5-N7-C8-C9 96°; hydrogen bond N7-H···O2 2.03 Å | 0.34
5: C1-O2-C3-C4 174°; O2-C3-C4-C5 -64°; C3-C4-C5-O6 -71°; C4-C5-N7-C8 -168°; C5-N7-C8-C9 79° | 0.73